## Conformers (computed, isolated molecules, atoms numbered as in the SMILES, hydrogens last, ±0.1 kcal/mol)

### C#C[C@H]1CC[C@H]1[C@H](OCCO)[C@H]1SC[C@@H]1Cl

| conformer | shape | relative energy (kcal/mol) |
| --- | --- | --- |
| 1 | C5-C6-C7-O8 -68°; C6-C7-O8-C9 142°; C7-O8-C9-C10 159°; O8-C9-C10-O11 -58°; C9-C10-O11-H29 57° | 0.00 |
| 2 | C5-C6-C7-O8 -59°; C6-C7-O8-C9 122°; C7-O8-C9-C10 76°; O8-C9-C10-O11 60°; C9-C10-O11-H29 -48° | 2.94 |
| 3 | C5-C6-C7-O8 -69°; C6-C7-O8-C9 109°; C7-O8-C9-C10 -179°; O8-C9-C10-O11 180°; C9-C10-O11-H29 -180° | 4.04 |
| 4 | C5-C6-C7-O8 -69°; C6-C7-O8-C9 109°; C7-O8-C9-C10 180°; O8-C9-C10-O11 -179°; C9-C10-O11-H29 -71° | 4.18 |

### C#C[C@H]1CC[C@H]1[C@@H](OCCO)[C@@H]1SC[C@@H]1Cl

| conformer | shape | relative energy (kcal/mol) |
| --- | --- | --- |
| 1 | C5-C6-C7-O8 -75°; C6-C7-O8-C9 -85°; C7-O8-C9-C10 170°; O8-C9-C10-O11 -60°; C9-C10-O11-H29 51° | 0.00 |
| 2 | C5-C6-C7-O8 163°; C6-C7-O8-C9 40°; C7-O8-C9-C10 -147°; O8-C9-C10-O11 66°; C9-C10-O11-H29 -55° | 0.28 |
| 3 | C5-C6-C7-O8 48°; C6-C7-O8-C9 -98°; C7-O8-C9-C10 164°; O8-C9-C10-O11 -59°; C9-C10-O11-H29 53° | 1.16 |
| 4 | C5-C6-C7-O8 -150°; C6-C7-O8-C9 -88°; C7-O8-C9-C10 -74°; O8-C9-C10-O11 -56°; C9-C10-O11-H29 51° | 3.85 |
| 5 | C5-C6-C7-O8 39°; C6-C7-O8-C9 -106°; C7-O8-C9-C10 168°; O8-C9-C10-O11 -74°; C9-C10-O11-H29 157° | 4.14 |